# Bond strengths, computed (isolated molecules, 298.15 K, ±0.5 kcal/mol)

## C#CCPc1ccc(N)cc1

bond: radicals formed; bond dissociation enthalpy (kcal/mol)
C-H: [C]#CCPc1ccc(N)cc1 + hydrogen atom ([H]); 131.5
C-C: [C]#C + [CH2]Pc1ccc(N)cc1; 120.9
C-H: C#CCPc1c[c]c(N)cc1 + hydrogen atom ([H]); 112.9
C-H: C#CCPc1[c]cc(N)cc1 + hydrogen atom ([H]); 112.2
C-N: C#CCPc1cc[c]cc1 + amino radical ([NH2]); 104.8
N-H: C#CCPc1ccc([NH])cc1 + hydrogen atom ([H]); 91.2
C-P: C#CC[PH] + Nc1cc[c]cc1; 87.4
C-H: C#C[CH]Pc1ccc(N)cc1 + hydrogen atom ([H]); 86.9
P-H: C#CC[P]c1ccc(N)cc1 + hydrogen atom ([H]); 77.1
C-P: C#C[CH2] + Nc1ccc([PH])cc1; 56.4

## CCOc1cc(CCO)nnn1

C-H: CCOc1[c]c(CCO)nnn1 + hydrogen atom ([H]); 113.1
O-H: CCOc1cc(CC[O])nnn1 + hydrogen atom ([H]); 106.9
C-O: CC[O] + OCCc1c[c]nnn1; 106.7
C-C: CCOc1c[c]nnn1 + [CH2]CO; 104.6
C-H: [CH2]COc1cc(CCO)nnn1 + hydrogen atom ([H]); 103.0
C-H: C[CH]Oc1cc(CCO)nnn1 + hydrogen atom ([H]); 98.2
C-O: [CH2]Cc1cc(OCC)nnn1 + hydroxyl radical ([OH]); 97.1
C-H: CCOc1cc(C[CH]O)nnn1 + hydrogen atom ([H]); 94.1
C-H: CCOc1cc([CH]CO)nnn1 + hydrogen atom ([H]); 91.0
C-C: methyl radical ([CH3]) + [CH2]Oc1cc(CCO)nnn1; 91.0
C-C: [CH2]c1cc(OCC)nnn1 + [CH2]O; 79.4
C-O: ethyl radical ([CH2]C) + [O]c1cc(CCO)nnn1; 77.5